Tautomeric equilibria (computed, isolated molecules, 298.15 K, ±2 kJ/mol):

tautomer A,tautomer B,ΔH (A to B) (kJ/mol),ΔG (A to B) (kJ/mol),B at equilibrium (%)
NCc1cccc2cc(S)[nH]c12,NCc1cccc2c1NC(=S)C2,-9,-7,95
NCc1cccc2cc(S)[nH]c12,NCc1cccc2c1N=C(S)C2,29,29,<1
CCC(N)C(=O)OC[N+](=O)[O-],CC=C(N)C(O)OC=[N+]([O-])O,135,135,<1
CCC(N)C(=O)OC[N+](=O)[O-],CCC(=N)C(O)OC=[N+]([O-])O,137,137,<1
CCC(N)C(=O)OC[N+](=O)[O-],CCC(=N)C(O)OC[N+](=O)[O-],61,66,<1
CCC(N)C(=O)OC[N+](=O)[O-],CCC(N)=C(O)OC[N+](=O)[O-],96,97,<1
CC(=S)c1ccc(Cl)cc1,C=C(S)c1ccc(Cl)cc1,15,13,<1